Reaction enthalpies from bond strengths (calculated, gas phase, 298.15 K, bond dissociation enthalpies in kJ/mol, ±2 kJ/mol):

C#CCCCCCOC(C)=O + Cl (hydrogen chloride) → C#CCCCl + CCCOC(C)=O: ΔH 27.1 kJ/mol
  broken: C-C in C#CCCCCCOC(C)=O 378.2, Cl-H in Cl (hydrogen chloride) 431.1
  formed: C-Cl in C#CCCCl 356.3, C-H in CCCOC(C)=O 425.9

O=C(NCO)c1cccc(-c2ccccc2)c1 + CCl (chloromethane) → Cc1ccccc1 (toluene) + O=C(NCO)c1cccc(Cl)c1: ΔH 9.5 kJ/mol
  broken: C-C in O=C(NCO)c1cccc(-c2ccccc2)c1 495.1, C-Cl in CCl (chloromethane) 349.7
  formed: C-C in Cc1ccccc1 (toluene) 431.1, C-Cl in O=C(NCO)c1cccc(Cl)c1 404.2

C#Cc1cnccc1C + F (hydrogen fluoride) → Cc1ccncc1F + C#C (acetylene): ΔH 74.9 kJ/mol
  broken: C-C in C#Cc1cnccc1C 588.6, F-H in F (hydrogen fluoride) 570.3
  formed: C-F in Cc1ccncc1F 526.8, C-H in C#C (acetylene) 557.2

CC#CC[SiH3] + C (methane) → CC#CC + C[SiH3]: ΔH 3.7 kJ/mol
  broken: C-C in CC#CC[SiH3] 513.9, C-H in C (methane) 438.0
  formed: C-C in CC#CC 523.6, C-H in C[SiH3] 424.6

C=CCSCS(C)(=O)=O + N (ammonia) → C=CCN + CS(=O)(=O)CS: ΔH 47.5 kJ/mol
  broken: C-S in C=CCSCS(C)(=O)=O 268.8, N-H in N (ammonia) 448.6
  formed: C-N in C=CCN 297.2, S-H in CS(=O)(=O)CS 372.7

CN(C)c1cccc(F)c1 + [H][H] (hydrogen) → CN(C)c1ccccc1 (dimethylaminobenzene) + F (hydrogen fluoride): ΔH -73.6 kJ/mol
  broken: C-F in CN(C)c1cccc(F)c1 530.3, H-H in [H][H] (hydrogen) 435.4
  formed: C-H in CN(C)c1ccccc1 (dimethylaminobenzene) 469.0, F-H in F (hydrogen fluoride) 570.3